Conformers, calculated (isolated molecules, atoms numbered as in the SMILES, hydrogens last, from a machine-learned potential, ±0.4 kJ/mol)

COc1c(F)ccc(NC(=O)Nc2nnc(C(F)(F)F)[nH]2)c1N

conformer: shape | energy above the lowest (kJ/mol)
1: C1-O2-C3-C4 -70°; C7-C8-N9-C10 102°; C8-N9-C10-O11 -148°; N9-C10-N12-C13 179°; C10-N12-C13-N14 -176°; hydrogen bond N21-H···O11 2.05 Å | 0.00
2: C1-O2-C3-C4 -72°; C7-C8-N9-C10 -75°; C8-N9-C10-O11 180°; N9-C10-N12-C13 180°; C10-N12-C13-N14 -178°; hydrogen bond N21-H···O11 2.04 Å | 2.61
3: C1-O2-C3-C4 -53°; C7-C8-N9-C10 125°; C8-N9-C10-O11 7°; N9-C10-N12-C13 -179°; C10-N12-C13-N14 178°; hydrogen bond N21-H···O11 2.05 Å; hydrogen bond N23-H···O11 2.04 Å | 10.90
4: C1-O2-C3-C4 -66°; C7-C8-N9-C10 -23°; C8-N9-C10-O11 -6°; N9-C10-N12-C13 179°; C10-N12-C13-N14 179°; hydrogen bond N21-H···O11 2.04 Å | 12.51
5: C1-O2-C3-C4 -43°; C7-C8-N9-C10 29°; C8-N9-C10-O11 4°; N9-C10-N12-C13 -179°; C10-N12-C13-N14 -179°; hydrogen bond N21-H···O11 2.04 Å | 13.13

COc1c(F)ccc2cncc(O[C@H]3CNCO3)c12

1: C1-O2-C3-C4 -95°; C11-C12-O13-C14 -78°; C12-O13-C14-C15 -170° | 0.00
2: C1-O2-C3-C4 92°; C11-C12-O13-C14 15°; C12-O13-C14-C15 171° | 2.64
3: C1-O2-C3-C4 91°; C11-C12-O13-C14 13°; C12-O13-C14-C15 170° | 3.71
4: C1-O2-C3-C4 -93°; C11-C12-O13-C14 -105°; C12-O13-C14-C15 89° | 8.64

COc1c(F)nc(N(C)C)nc1C(=O)O

1: C1-O2-C3-C4 -98°; N6-C7-N8-C9 -172°; N11-C12-C13-O14 171°; C12-C13-O15-H25 3°; hydrogen bond O15-H···N11 1.93 Å | 0.00
2: C1-O2-C3-C4 -97°; N6-C7-N8-C9 12°; N11-C12-C13-O14 173°; C12-C13-O15-H25 2°; hydrogen bond O15-H···N11 1.92 Å | 0.46
3: C1-O2-C3-C4 84°; N6-C7-N8-C9 169°; N11-C12-C13-O14 -131°; C12-C13-O15-H25 -178° | 9.43

COc1c(F)nnc([N+](=O)[O-])c1O[C@H](CO)C(=O)O

1: C1-O2-C3-C4 66°; N7-C8-N9-O10 122°; C8-C12-O13-C14 147°; C12-O13-C14-C15 -139°; O13-C14-C15-O16 65°; hydrogen bond O16-H···O10 2.09 Å | 0.00
2: C1-O2-C3-C4 28°; N7-C8-N9-O10 -47°; C8-C12-O13-C14 -128°; C12-O13-C14-C15 171°; O13-C14-C15-O16 -64° | 9.61
3: C1-O2-C3-C4 32°; N7-C8-N9-O10 -65°; C8-C12-O13-C14 136°; C12-O13-C14-C15 -63°; O13-C14-C15-O16 -66°; hydrogen bond O16-H···O11 1.99 Å | 12.94
4: C1-O2-C3-C4 0°; N7-C8-N9-O10 -56°; C8-C12-O13-C14 -122°; C12-O13-C14-C15 -142°; O13-C14-C15-O16 175°; hydrogen bond O16-H···O18 2.16 Å | 13.64
5: C1-O2-C3-C4 51°; N7-C8-N9-O10 -78°; C8-C12-O13-C14 -172°; C12-O13-C14-C15 -176°; O13-C14-C15-O16 163° | 14.90